## Electron affinities of radicals (computed, isolated molecules, 298.15 K, from a machine-learned potential, ±2 kJ/mol)

radical	anion	electron affinity (kJ/mol)
COc1ccccc1[S]	COc1ccccc1[S-]	225.5